## Calculated reaction enthalpies from bond strengths (gas phase, 298.15 K, bond dissociation enthalpies in kJ/mol, machine-learned potential, ±2 kJ/mol)

N#CC=CC=[N+]=[N-] + ClCl (chlorine) → N#CC=CCl + [N-]=[N+]=CCl; broken C-C in N#CC=CC=[N+]=[N-] 452, Cl-Cl in ClCl (chlorine) 242; formed C-Cl in N#CC=CCl 401, C-Cl in [N-]=[N+]=CCl 307; ΔH 694 - 708 = -14 kJ/mol

N#CC=Cc1ccncc1 + OO (hydrogen peroxide) → OC=Cc1ccncc1 + N#CO; broken C-C in N#CC=Cc1ccncc1 551, O-O in OO (hydrogen peroxide) 210; formed C-O in OC=Cc1ccncc1 458, C-O in N#CO 492; ΔH 761 - 950 = -189 kJ/mol